Computed conformers (isolated molecules, atoms numbered as in the SMILES, hydrogens last, machine-learned potential, ±0.4 kJ/mol)

O=C(C[C@H]1CC[C@H]2CCCC[C@@H]2C1)C1CCCCC1:

conformer	shape	energy above the lowest (kJ/mol)
1	O1-C2-C3-C4 -118°; C2-C3-C4-C5 145°; O1-C2-C14-C15 6°; C3 on C4 axial; C8 on C7 equatorial; C11 on C12 equatorial; C6 on C7 equatorial; C13 on C12 equatorial; C2 on C14 equatorial	0.0
2	O1-C2-C3-C4 51°; C2-C3-C4-C5 64°; O1-C2-C14-C15 113°	15.9
3	O1-C2-C3-C4 -35°; C2-C3-C4-C5 172°; O1-C2-C14-C15 -121°	17.5
4	O1-C2-C3-C4 32°; C2-C3-C4-C5 67°; O1-C2-C14-C15 -93°	19.3
5	O1-C2-C3-C4 -102°; C2-C3-C4-C5 56°; O1-C2-C14-C15 8°	25.5

O=C(C[C@H]1CC[C@@H]2CCCC[C@H]2C1)C1CCCCC1:

conformer	shape	energy above the lowest (kJ/mol)
1	O1-C2-C3-C4 26°; C2-C3-C4-C5 67°; O1-C2-C14-C15 25°; C3 on C4 equatorial; C8 on C7 equatorial; C11 on C12 equatorial; C6 on C7 equatorial; C13 on C12 equatorial; C2 on C14 equatorial	0.0
2	O1-C2-C3-C4 -78°; C2-C3-C4-C5 64°; O1-C2-C14-C15 121°; C3 on C4 equatorial; C8 on C7 equatorial; C11 on C12 equatorial; C6 on C7 equatorial; C13 on C12 equatorial; C2 on C14 equatorial	6.5
3	O1-C2-C3-C4 -105°; C2-C3-C4-C5 61°; O1-C2-C14-C15 -157°; C3 on C4 equatorial; C8 on C7 equatorial; C11 on C12 equatorial; C6 on C7 equatorial; C13 on C12 equatorial; C2 on C14 equatorial	8.0
4	O1-C2-C3-C4 -80°; C2-C3-C4-C5 69°; O1-C2-C14-C15 -106°; C3 on C4 equatorial; C8 on C7 equatorial; C11 on C12 equatorial; C6 on C7 equatorial; C13 on C12 equatorial; C2 on C14 equatorial	8.9
5	O1-C2-C3-C4 -58°; C2-C3-C4-C5 172°; O1-C2-C14-C15 170°; C3 on C4 equatorial; C8 on C7 equatorial; C11 on C12 equatorial; C6 on C7 equatorial; C13 on C12 equatorial; C2 on C14 equatorial	12.3

O=C(C[C@H]1CC[C@H]2CCCCCC[C@H]2CCS1)[C@H]1CCCCS1:

conformer	shape	energy above the lowest (kJ/mol)
1	O1-C2-C3-C4 39°; C2-C3-C4-C5 66°; O1-C2-C18-C19 -2°; C2 on C18 axial	0.0
2	O1-C2-C3-C4 -103°; C2-C3-C4-C5 59°; O1-C2-C18-C19 -38°; C2 on C18 axial	1.6
3	O1-C2-C3-C4 77°; C2-C3-C4-C5 -70°; O1-C2-C18-C19 -23°; C2 on C18 axial	2.4
4	O1-C2-C3-C4 -29°; C2-C3-C4-C5 152°; O1-C2-C18-C19 -5°; C2 on C18 axial	6.8
5	O1-C2-C3-C4 -76°; C2-C3-C4-C5 72°; O1-C2-C18-C19 124°; C2 on C18 equatorial	19.3

O=C(C[C@H]1CC[C@H]2CCCCCC[C@@H]2CCS1)[C@H]1CCCCS1:

conformer	shape	energy above the lowest (kJ/mol)
1	O1-C2-C3-C4 -16°; C2-C3-C4-C5 152°; O1-C2-C18-C19 -24°	0.0
2	O1-C2-C3-C4 65°; C2-C3-C4-C5 -74°; O1-C2-C18-C19 -10°	3.5
3	O1-C2-C3-C4 -41°; C2-C3-C4-C5 -51°; O1-C2-C18-C19 -11°	6.5
4	O1-C2-C3-C4 2°; C2-C3-C4-C5 71°; O1-C2-C18-C19 -30°	8.7
5	O1-C2-C3-C4 31°; C2-C3-C4-C5 69°; O1-C2-C18-C19 124°; C2 on C18 equatorial	9.7

O=C(C[C@H]1CC[C@@H]2CCCCCC[C@H]2CCS1)[C@@H]1CCCCS1:

conformer	shape	energy above the lowest (kJ/mol)
1	O1-C2-C3-C4 119°; C2-C3-C4-C5 167°; O1-C2-C18-C19 -77°; C2 on C18 equatorial	0.0
2	O1-C2-C3-C4 -65°; C2-C3-C4-C5 173°; O1-C2-C18-C19 10°; C2 on C18 equatorial	10.8
3	O1-C2-C3-C4 20°; C2-C3-C4-C5 68°; O1-C2-C18-C19 -96°; C2 on C18 equatorial	10.8
4	O1-C2-C3-C4 -72°; C2-C3-C4-C5 173°; O1-C2-C18-C19 24°	18.6
5	O1-C2-C3-C4 -80°; C2-C3-C4-C5 -56°; O1-C2-C18-C19 15°; C2 on C18 equatorial	24.2

O=C(C[C@H]1CC[C@H]2CCCN[C@H]2CC1)N1CCCCCC1:

conformer	shape	energy above the lowest (kJ/mol)
1	O1-C2-C3-C4 18°; C2-C3-C4-C5 64°; O1-C2-N15-C16 -4°; C6 on C7 equatorial; C13 on C12 axial	0.0
2	O1-C2-C3-C4 26°; C2-C3-C4-C5 62°; O1-C2-N15-C16 168°; C6 on C7 equatorial; C13 on C12 axial	0.2
3	O1-C2-C3-C4 -18°; C2-C3-C4-C5 165°; O1-C2-N15-C16 3°	0.6
4	O1-C2-C3-C4 -101°; C2-C3-C4-C5 49°; O1-C2-N15-C16 172°; C6 on C7 equatorial; C13 on C12 axial	2.2
5	O1-C2-C3-C4 95°; C2-C3-C4-C5 166°; O1-C2-N15-C16 172°; C6 on C7 equatorial; C13 on C12 axial	4.2